Tautomers (computed, gas phase, 298.15 K, ±0.018 eV):

| tautomer A | tautomer B | ΔH (A to B) (eV) | ΔG (A to B) (eV) |
| --- | --- | --- | --- |
| CC(=O)C=CCC(=O)O | C=C(O)C=CC=C(O)O | 1.272 | 1.287 |
| CC(=O)C=CCC(=O)O | C=C(O)CC=CC(=O)O | 0.501 | 0.523 |
| CC(=O)C=CCC(=O)O | CC(=O)CC=CC(=O)O | 0.010 | 0.008 |
| CC(=O)C=CCC(=O)O | C=C(O)C=CCC(=O)O | 0.454 | 0.475 |